Electron affinities of radicals (computed, isolated molecules, 298.15 K, machine-learned potential, ±0.6 kcal/mol):

radical                        anion                           electron affinity (kcal/mol)
[NH]C(=O)c1cccc(C(=O)CS)c1     [NH-]C(=O)c1cccc(C(=O)CS)c1     77.4
NC(=O)c1cccc(C(=O)[CH]S)c1     NC(=O)c1cccc(C(=O)[CH-]S)c1     51.9
NC(=O)c1cccc(C(=O)C[S])c1      NC(=O)c1cccc(C(=O)C[S-])c1      68.0
[NH]CC(=O)c1cccc(-c2ccccc2)c1  [NH-]CC(=O)c1cccc(-c2ccccc2)c1  36.5
N[CH]C(=O)c1cccc(-c2ccccc2)c1  N[CH-]C(=O)c1cccc(-c2ccccc2)c1  33.6
[NH]CC(=O)c1cccc(C(N)=O)c1     [NH-]CC(=O)c1cccc(C(N)=O)c1     42.2
N[CH]C(=O)c1cccc(C(N)=O)c1     N[CH-]C(=O)c1cccc(C(N)=O)c1     38.8
[NH]C(=O)c1cccc(C(=O)CN)c1     [NH-]C(=O)c1cccc(C(=O)CN)c1     77.6